**Computed geometry of CC(=O)/C=C/CCC(=O)O, C7H10O3 (isolated molecules, Å, at the energy minimum)**

20
CC(=O)/C=C/CCC(=O)O C7H10O3
H -0.538 2.506 0.108
C -1.312 -0.970 1.457
C 0.078 1.739 -0.347
C -0.654 -2.266 1.070
C 1.556 1.132 -2.368
H 2.421 0.889 -1.751
O -1.562 -3.245 0.891
C -0.325 0.187 1.573
H 0.471 -0.102 2.261
H -1.065 -4.040 0.660
C 0.276 0.562 0.256
H -0.840 1.048 1.999
H -2.091 -0.756 0.726
C 0.659 2.113 -1.655
O 0.410 3.203 -2.135
H 0.896 -0.191 -0.216
O 0.529 -2.446 0.938
H -1.822 -1.142 2.407
H 1.886 1.575 -3.302
H 1.025 0.202 -2.570

Rotational constants (GHz): 2.862, 0.533, 0.492